# Computed enthalpies of isomers (gas phase, 298.15 K, ±0.013 eV)

## C7H11N2OP

| isomer | ΔH relative to the lowest isomer listed (eV) |
| --- | --- |
| CP(C)CC(=O)/N=C\CC#N | 0.044 |
| CP(C)CC(=O)/N=C/CC#N | 0.000 |

## C5H8BrNO2

| isomer | ΔH relative to the lowest isomer listed (eV) |
| --- | --- |
| NCCOC(=O)/C=C/Br | 0.239 |
| COC/C=N/C(=O)CBr | 0.892 |
| NC(=O)[C@H](Br)C[C@H]1CO1 | 0.343 |
| CC(=O)OC/N=C/CBr | 0.000 |